Calculated reaction enthalpies from bond strengths (gas phase, 298.15 K, bond dissociation enthalpies in kJ/mol, ±2 kJ/mol):

C=Cc1ccc2nc(S)[nH]c2c1 + N (ammonia) → C=CN + Sc1nc2ccccc2[nH]1: ΔH 34.5 kJ/mol
  broken: C-C in C=Cc1ccc2nc(S)[nH]c2c1 486.9, N-H in N (ammonia) 448.6
  formed: C-N in C=CN 427.3, C-H in Sc1nc2ccccc2[nH]1 473.7

Cc1cncc(C(N)=O)c1 + ClCl (chlorine) → Cc1cncc(Cl)c1 + NC(=O)Cl: ΔH -93.8 kJ/mol
  broken: C-C in Cc1cncc(C(N)=O)c1 420.6, Cl-Cl in ClCl (chlorine) 242.0
  formed: C-Cl in Cc1cncc(Cl)c1 403.2, C-Cl in NC(=O)Cl 353.2

Sc1ccc(Cc2ccccc2)o1 + [H][H] (hydrogen) → S (hydrogen sulfide) + c1ccc(Cc2ccco2)cc1 (2-benzylfuran): ΔH -48.4 kJ/mol
  broken: S-C in Sc1ccc(Cc2ccccc2)o1 397.2, H-H in [H][H] (hydrogen) 435.4
  formed: S-H in S (hydrogen sulfide) 380.5, C-H in c1ccc(Cc2ccco2)cc1 (2-benzylfuran) 500.5

CC(=O)CCC(C)S(C)(=O)=O + BrBr (bromine) → CBr (bromomethane) + CC(=O)CCC(Br)S(C)(=O)=O: ΔH -3.9 kJ/mol
  broken: C-C in CC(=O)CCC(C)S(C)(=O)=O 375.4, Br-Br in BrBr (bromine) 192.5
  formed: C-Br in CBr (bromomethane) 293.5, C-Br in CC(=O)CCC(Br)S(C)(=O)=O 278.3